# Calculated bond dissociation enthalpy by substituent (isolated molecules, 298.15 K, from a machine-learned potential, ±0.5 kcal/mol)

substituent,molecule,product,bond dissociation enthalpy (kcal/mol)
hydroxymethyl,NC(=O)c1cccc(CCO)c1,NC(=O)c1[c]c(CCO)ccc1 + [H],110.8
methoxymethyl,COCCc1cccc(C(N)=O)c1,COCCc1[c]c(C(N)=O)ccc1 + [H],111.2
trifluoromethyl,NC(=O)c1cccc(CC(F)(F)F)c1,NC(=O)c1[c]c(CC(F)(F)F)ccc1 + [H],111.5
acetyl,CC(=O)Cc1cccc(C(N)=O)c1,CC(=O)Cc1[c]c(C(N)=O)ccc1 + [H],111.5
fluoromethyl,NC(=O)c1cccc(CCF)c1,NC(=O)c1[c]c(CCF)ccc1 + [H],111.2

substituent,molecule,product,bond dissociation enthalpy (kcal/mol)
fluoro,Fc1nc2ccc(Br)cc2[nH]1,FC1=Nc2ccc(Br)cc2[N]1 + [H],95.0
phenyl,Brc1ccc2nc(-c3ccccc3)[nH]c2c1,Brc1ccc2c(c1)[N]C(c1ccccc1)=N2 + [H],95.1
cyano,N#Cc1nc2ccc(Br)cc2[nH]1,N#CC1=Nc2ccc(Br)cc2[N]1 + [H],101.5
hydroxymethyl,OCc1nc2ccc(Br)cc2[nH]1,OCC1=Nc2ccc(Br)cc2[N]1 + [H],97.4
methoxycarbonyl,COC(=O)c1nc2ccc(Br)cc2[nH]1,COC(=O)C1=Nc2ccc(Br)cc2[N]1 + [H],104.8

substituent,molecule,product,bond dissociation enthalpy (kcal/mol)
methoxy,COCc1cccc(C=[N+]=[N-])c1,CO[CH]c1cccc(C=[N+]=[N-])c1 + [H],83.1
methoxycarbonyl,COC(=O)Cc1cccc(C=[N+]=[N-])c1,COC(=O)[CH]c1cccc(C=[N+]=[N-])c1 + [H],84.1
ethynyl,C#CCc1cccc(C=[N+]=[N-])c1,C#C[CH]c1cccc(C=[N+]=[N-])c1 + [H],79.0
cyano,N#CCc1cccc(C=[N+]=[N-])c1,N#C[CH]c1cccc(C=[N+]=[N-])c1 + [H],81.6
tert-butyl,CC(C)(C)Cc1cccc(C=[N+]=[N-])c1,CC(C)(C)[CH]c1cccc(C=[N+]=[N-])c1 + [H],91.6